# Calculated geometry (gas phase, Å, at the energy minimum)

## C=C[C@@H](O/C=C/S)N(C)C, C7H13NOS

Rotational constants (GHz): 1.985, 0.531, 0.457

23
C7H13NOS
H -0.204 0.887 2.317
H 1.024 -3.299 -0.051
N -0.198 -1.693 -0.541
C -1.328 -0.565 1.283
H 1.115 -1.020 -2.078
H 0.428 -2.644 -2.282
H -2.124 -1.298 1.332
H 1.779 -1.722 0.251
C -0.998 0.155 2.352
H -1.521 0.021 3.287
H -1.050 1.983 -0.490
O 0.377 0.539 -0.045
C 0.218 -1.634 -1.933
C 0.839 2.840 -0.077
C -0.685 -0.441 -0.068
H -0.589 -1.223 -2.537
C -0.011 1.819 -0.222
S 0.248 4.492 -0.212
H -1.432 -0.092 -0.789
H 1.866 2.668 0.211
C 0.839 -2.283 0.294
H 0.901 4.833 -1.331
H 0.506 -2.323 1.328

## C=C[C@@H](O/C=C\S)N(C)C, C7H13NOS

Rotational constants (GHz): 1.646, 0.670, 0.594

23
C7H13NOS
C 0.092 -1.933 -1.644
N -0.452 -1.590 -0.341
H -0.295 1.577 1.823
H -0.686 2.022 -1.401
H 0.488 -3.155 0.650
H 2.390 1.375 0.632
H 1.419 -1.648 0.675
O 0.400 0.606 -0.323
H 1.084 -1.499 -1.814
H 0.935 3.805 -1.037
H 0.169 -3.016 -1.722
C -0.787 -0.209 -0.238
S 2.553 2.674 0.358
C 0.410 -2.073 0.729
H -1.411 0.037 -1.105
H -0.021 -1.824 1.696
H -1.805 1.157 2.806
C 0.209 1.859 -0.811
H -2.458 -0.494 1.139
C 1.095 2.833 -0.598
C -1.196 0.990 1.930
C -1.553 0.088 1.020
H -0.580 -1.581 -2.425